Proton affinities (calculated, gas phase, 298.15 K, from a machine-learned potential, ±0.5 kcal/mol)

O=C(O)c1ncccc1CO

ion formed,atom,proton affinity (kcal/mol)
O=C(O)c1[nH+]cccc1CO,N,218.8
OCc1cccnc1C(O)=[OH+],O,209.3

O=C(O)c1csnn1

ion formed,atom,proton affinity (kcal/mol)
O=C(O)c1csn[nH+]1,N,203.4
O=C(O)c1cs[nH+]n1,N,195.0
OC(=[OH+])c1csnn1,O,192.8
O=C([OH2+])c1csnn1,O,173.1

O=C(CS)c1cccc(O)c1

ion formed,atom,proton affinity (kcal/mol)
Oc1cccc(C(=[OH+])CS)c1,O,208.6
O=C(CS)c1cccc([OH2+])c1,O,175.7

CC(C)(C)c1ccc2cccc(N)c2c1

ion formed,atom,proton affinity (kcal/mol)
CC(C)(C)c1ccc2cccc([NH3+])c2c1,N,215.5

FC(F)(F)OC=CP

ion formed,atom,proton affinity (kcal/mol)
FC(F)(F)OC=C[PH3+],P,201.1
FC(F)(F)[OH+]C=CP,O,165.3

CCC1CS1

ion formed,atom,proton affinity (kcal/mol)
CCC1C[SH+]1,S,198.7

N#CC1CC1=O

ion formed,atom,proton affinity (kcal/mol)
[NH+]#CC1CC1=O,N,188.0

CCc1ccc(N)cc1F

ion formed,atom,proton affinity (kcal/mol)
CCc1ccc([NH3+])cc1F,N,208.9

CSN1CCC(C2CC2)CC1=O

ion formed,atom,proton affinity (kcal/mol)
CSN1CCC(C2CC2)CC1=[OH+],O,221.4

CP(C)CC(CO)S(C)(=O)=O

ion formed,atom,proton affinity (kcal/mol)
C[PH+](C)CC(CO)S(C)(=O)=O,P,231.0
CP(C)CC(CO)S(C)(=O)=[OH+],O,206.1